Computed tautomers (isolated molecules, 298.15 K, ±2 kJ/mol)

tautomer A: tautomer B | ΔH (A to B) (kJ/mol) | ΔG (A to B) (kJ/mol)
COCS(=O)(=O)NC=CO: COCS(=O)(=O)NCC=O | -20 | -20
C=C(O)OCNS(=O)(=O)COC: COCS(=O)(=O)NCOC(C)=O | -116 | -119
CS(=O)(=O)CNS(=O)(=O)C=C(O)O: CS(=O)(=O)CNS(=O)(=O)CC(=O)O | -58 | -60
CS(=O)(=O)CNS(=O)(=O)CC(=N)O: CS(=O)(=O)CNS(=O)(=O)CC(N)=O | -58 | -59
CS(=O)(=O)CNS(=O)(=O)C=C(N)O: CS(=O)(=O)CNS(=O)(=O)CC(N)=O | -58 | -60